**Enthalpies of isomers (computed, gas phase, 298.15 K)**

C16H22F3N3O (±1.4 kJ/mol)

| isomer | ΔH relative to the lowest isomer listed (kJ/mol) |
| --- | --- |
| COc1ccnnc1[C@@H]([C@@H]1CC[C@@H]2CCCN[C@H]2C1)C(F)(F)F | 13 |
| COc1ccnnc1[C@@H]([C@@H]1CC[C@H]2CCCN[C@H]2C1)C(F)(F)F | 0 |
| COc1ccnnc1[C@@H]([C@@H]1CC[C@H]2CCCN[C@@H]2C1)C(F)(F)F | 17 |
| COc1ccnnc1[C@@H]([C@@H]1CC[C@@H]2CCCN[C@@H]2C1)C(F)(F)F | 18 |

C12H16O2 (±1 kJ/mol)

| isomer | ΔH relative to the lowest isomer listed (kJ/mol) |
| --- | --- |
| COC/C=C\OCCc1ccccc1 | 1 |
| COC/C=C/OCCc1ccccc1 | 0 |

C6H9FO (±0.8 kJ/mol)

| isomer | ΔH relative to the lowest isomer listed (kJ/mol) |
| --- | --- |
| C=C(C)C/C(O)=C/F | 0 |
| C=C(C)C/C(O)=C\F | 8 |

C16H16N2O2S (±4 kJ/mol)

| isomer | ΔH relative to the lowest isomer listed (kJ/mol) |
| --- | --- |
| C=Cc1ccc(CO)c(C(=O)Nc2cc(S)c(C)cn2)c1 | 0 |
| C[C@@H](c1ccc2cnccc2c1)c1cc(S(C)(=O)=O)c[nH]1 | 34 |
| N#C[C@@H]1C[C@H](OCc2c[nH]c(COc3ccccc3)c2)S1 | 202 |

C11H13NO (±1 kJ/mol)

| isomer | ΔH relative to the lowest isomer listed (kJ/mol) |
| --- | --- |
| C/N=C(\CC=O)c1ccc(C)cc1 | 0 |
| C/N=C(/CC=O)c1ccc(C)cc1 | 2 |

C14H16O2 (±1.1 kJ/mol)

| isomer | ΔH relative to the lowest isomer listed (kJ/mol) |
| --- | --- |
| C=C[C@@H](O/C=C/Oc1ccccc1)C(=C)C | 0 |
| C=C[C@@H](O/C=C\Oc1ccccc1)C(=C)C | 0 |

C10H12OS (±0.9 kJ/mol)

| isomer | ΔH relative to the lowest isomer listed (kJ/mol) |
| --- | --- |
| C=CC/C=C(\O)Cc1cccs1 | 0 |
| C=CC/C=C(/O)Cc1cccs1 | 7 |

C8H15NSi (±0.8 kJ/mol)

| isomer | ΔH relative to the lowest isomer listed (kJ/mol) |
| --- | --- |
| C#CC[C@@H]1N[C@H]1[Si](C)(C)C | 0 |
| C#CC[C@@H]1N[C@@H]1[Si](C)(C)C | 5 |